## Conformers of CC(=O)N[C@H]1NC[C@H](C(F)(F)F)[C@H]1C(C)C (calculated, gas phase, atoms numbered as in the SMILES, hydrogens last, ±0.004 eV)

conformer: shape | ΔE (eV)
1: C1-C2-N4-C5 177°; C2-N4-C5-N6 168°; C7-C8-C9-F10 58°; C8-C13-C14-C15 -71° | 0.000
2: C1-C2-N4-C5 -176°; C2-N4-C5-N6 112°; C7-C8-C9-F10 -63°; C8-C13-C14-C15 -70° | 0.010
3: C1-C2-N4-C5 179°; C2-N4-C5-N6 116°; C7-C8-C9-F10 65°; C8-C13-C14-C15 179° | 0.026
4: C1-C2-N4-C5 -176°; C2-N4-C5-N6 115°; C7-C8-C9-F10 -175°; C8-C13-C14-C15 179° | 0.026
5: C1-C2-N4-C5 -178°; C2-N4-C5-N6 147°; C7-C8-C9-F10 -62°; C8-C13-C14-C15 68° | 0.084